Reaction thermochemistry (computed, gas phase, 298.15 K, from a machine-learned potential, ±3 kJ/mol)

reaction	heat of reaction (kJ/mol)	ΔG (kJ/mol)
O=C(O)C([SiH3])NC(F)F + ClCl (chlorine) ⇌ O=C(O)C([SiH3])NC(F)(F)Cl + Cl (hydrogen chloride)	-120	-116
O=C(O)C([SiH3])NC(F)F ⇌ FC(F)NC[SiH3] + O=C=O (carbon dioxide)	-22	-68
O=C(O)C([SiH3])NC(F)F + ClCl (chlorine) ⇌ O=C(O)C([SiH3])(Cl)NC(F)F + Cl (hydrogen chloride)	-103	-100
O=C(O)C([SiH3])NC(F)F + CO (methanol) ⇌ COC(=O)C([SiH3])NC(F)F + O (water)	-22	-17
O=C(O)C([SiH3])NC(F)F + CN (methylamine) ⇌ CNC(=O)C([SiH3])NC(F)F + O (water)	-32	-31
O=C(O)C([SiH3])NC(F)F + C (methane) ⇌ CC(=O)O (acetic acid) + FC(F)NC[SiH3]	16	3
O=C(O)C([SiH3])NC(F)F + C (methane) ⇌ CC([SiH3])NC(F)F + O=CO (formic acid)	47	38
CN(C)CNC(=O)C(N)B(O)O + C (methane) ⇌ CC(N)B(O)O + CN(C)CNC=O	69	55
CN(C)CNC(=O)C(N)B(O)O + ClCl (chlorine) ⇌ CN(C)C(Cl)NC(=O)C(N)B(O)O + Cl (hydrogen chloride)	-141	-138
CN(C)CNC(=O)C(N)B(O)O + ClCl (chlorine) ⇌ CN(CCl)CNC(=O)C(N)B(O)O + Cl (hydrogen chloride)	-138	-135
CN(C)CNC(=O)C(N)B(O)O + C (methane) ⇌ CC(=O)NCN(C)C + NCB(O)O	47	30
CN(C)CNC(=O)C(N)B(O)O + O (water) ⇌ CN(C)CN + NC(B(O)O)C(=O)O	34	28
COC(=O)CN(C)C(=O)CN(C)C + C (methane) ⇌ CCN(C)C(=O)CN(C)C + COC=O (methyl formate)	40	27
COC(=O)CN(C)C(=O)CN(C)C + O (water) ⇌ CN(C)CC(=O)N(C)CC(=O)O + CO (methanol)	22	17
COC(=O)CN(C)C(=O)CN(C)C + ClCl (chlorine) ⇌ COC(=O)CN(C)C(=O)C(Cl)N(C)C + Cl (hydrogen chloride)	-125	-124
COC(=O)CN(C)C(=O)CN(C)C + ClCl (chlorine) ⇌ CN(C)CC(=O)N(C)CC(=O)OCCl + Cl (hydrogen chloride)	-118	-115
COC(=O)CN(C)C(=O)CN(C)C + C (methane) ⇌ CCN(C)C + COC(=O)CN(C)C=O	31	18
COC(=O)CN(C)C(=O)CN(C)C + O (water) ⇌ CN(C)CC(=O)O + CNCC(=O)OC	27	18
CCCOc1cccc(Cl)c1 + ClCl (chlorine) ⇌ CC(Cl)COc1cccc(Cl)c1 + Cl (hydrogen chloride)	-127	-124
CCCOc1cccc(Cl)c1 + O[N+](=O)[O-] (nitric acid) ⇌ CCCOc1cc(Cl)cc([N+](=O)[O-])c1 + O (water)	-123	-117
CCCOc1cccc(Cl)c1 + ClCl (chlorine) ⇌ CCC(Cl)Oc1cccc(Cl)c1 + Cl (hydrogen chloride)	-135	-131
CCCOc1cccc(Cl)c1 + ClCl (chlorine) ⇌ CCCOc1ccc(Cl)c(Cl)c1 + Cl (hydrogen chloride)	-113	-110
CCCOc1cccc(Cl)c1 + ClCl (chlorine) ⇌ CCCOc1cc(Cl)cc(Cl)c1 + Cl (hydrogen chloride)	-120	-118
CCCOc1cccc(Cl)c1 + C (methane) ⇌ CCC (propane) + COc1cccc(Cl)c1	25	18
CCCOc1cccc(Cl)c1 + O[N+](=O)[O-] (nitric acid) ⇌ CCCOc1ccc([N+](=O)[O-])c(Cl)c1 + O (water)	-101	-95